## Computed conformers (gas phase, atoms numbered as in the SMILES, hydrogens last, ±0.1 kcal/mol)

### OB(O)[C@@]1(SCCl)CCCSC1

| conformer | shape | energy above the lowest (kcal/mol) |
| --- | --- | --- |
| 1 | H13-O1-B2-O3 -2°; O1-B2-O3-H14 -178°; O1-B2-C4-S5 85°; B2-C4-S5-C6 -68°; C4-S5-C6-Cl7 -88°; B2 on C4 axial; S5 on C4 equatorial | 0.00 |
| 2 | H13-O1-B2-O3 -4°; O1-B2-O3-H14 5°; O1-B2-C4-S5 -91°; B2-C4-S5-C6 -49°; C4-S5-C6-Cl7 92°; B2 on C4 axial; S5 on C4 equatorial | 1.86 |
| 3 | H13-O1-B2-O3 2°; O1-B2-O3-H14 169°; O1-B2-C4-S5 -125°; B2-C4-S5-C6 57°; C4-S5-C6-Cl7 -173°; B2 on C4 axial; S5 on C4 equatorial | 2.59 |
| 4 | H13-O1-B2-O3 177°; O1-B2-O3-H14 -178°; O1-B2-C4-S5 70°; B2-C4-S5-C6 173°; C4-S5-C6-Cl7 -89°; B2 on C4 axial; S5 on C4 equatorial | 5.41 |
| 5 | H13-O1-B2-O3 -6°; O1-B2-O3-H14 2°; O1-B2-C4-S5 63°; B2-C4-S5-C6 66°; C4-S5-C6-Cl7 177° | 11.52 |

### C=Cc1cncc(S(C)(=O)=O)c1Cl

| conformer | shape | energy above the lowest (kcal/mol) |
| --- | --- | --- |
| 1 | C1-C2-C3-C4 -33°; C6-C7-S8-C9 112° | 0.00 |
| 2 | C1-C2-C3-C4 33°; C6-C7-S8-C9 113° | 0.05 |
| 3 | C1-C2-C3-C4 -33°; C6-C7-S8-C9 -1° | 3.55 |

### CC(=O)Cc1cccc(/C=C/C#N)c1

| conformer | shape | energy above the lowest (kcal/mol) |
| --- | --- | --- |
| 1 | C1-C2-C4-C5 83°; C2-C4-C5-C6 -114°; C8-C9-C10-C11 172° | 0.00 |
| 2 | C1-C2-C4-C5 79°; C2-C4-C5-C6 -117°; C8-C9-C10-C11 177° | 0.01 |
| 3 | C1-C2-C4-C5 82°; C2-C4-C5-C6 -116°; C8-C9-C10-C11 -2° | 0.17 |
| 4 | C1-C2-C4-C5 -76°; C2-C4-C5-C6 -66°; C8-C9-C10-C11 5° | 0.20 |
| 5 | C1-C2-C4-C5 78°; C2-C4-C5-C6 66°; C8-C9-C10-C11 8° | 0.21 |

### O=C/C=C/[C@@H](C=O)c1ccncc1

| conformer | shape | energy above the lowest (kcal/mol) |
| --- | --- | --- |
| 1 | O1-C2-C3-C4 179°; C3-C4-C5-C6 -136°; C4-C5-C6-O7 -3°; C4-C5-C8-C9 -73° | 0.00 |
| 2 | O1-C2-C3-C4 -179°; C3-C4-C5-C6 127°; C4-C5-C6-O7 10°; C4-C5-C8-C9 110° | 0.21 |
| 3 | O1-C2-C3-C4 -179°; C3-C4-C5-C6 2°; C4-C5-C6-O7 15°; C4-C5-C8-C9 118° | 2.06 |

### O=C/C=C\[C@@H](C=O)c1ccncc1

| conformer | shape | energy above the lowest (kcal/mol) |
| --- | --- | --- |
| 1 | O1-C2-C3-C4 9°; C3-C4-C5-C6 146°; C4-C5-C6-O7 6°; C4-C5-C8-C9 109° | 0.00 |
| 2 | O1-C2-C3-C4 -7°; C3-C4-C5-C6 69°; C4-C5-C6-O7 30°; C4-C5-C8-C9 117° | 0.89 |
| 3 | O1-C2-C3-C4 180°; C3-C4-C5-C6 138°; C4-C5-C6-O7 8°; C4-C5-C8-C9 109° | 1.69 |

### Fc1ccc(-c2cc(-c3ccco3)n[nH]2)cc1

| conformer | shape | energy above the lowest (kcal/mol) |
| --- | --- | --- |
| 1 | C4-C5-C6-C7 -30°; C7-C8-C9-C10 -179° | 0.00 |
| 2 | C4-C5-C6-C7 -149°; C7-C8-C9-C10 0° | 1.54 |